## Tautomers, computed (isolated molecules, 298.15 K, machine-learned potential, ±1.7 kJ/mol)

tautomer A    tautomer B    ΔH (A to B) (kJ/mol)  ΔG (A to B) (kJ/mol)
CCCNC(O)=CSC  CCCNC(=O)CSC  -95.0                 -94.1
CCCN=C(O)CSC  CCCNC(=O)CSC  -58.7                 -59.4